Calculated interaction energies (gas phase, molecules kept rigid in the shapes that they have in contact, zero with the same shapes far apart, ±0.1 kcal/mol)

O=c1cccc[nH]1 and C1CCCC1, H···C:

| distance (Å) | interaction energy (kcal/mol) |
| --- | --- |
| 2.13 | -1.5 |
| 2.33 | -3.3 |
| 2.53 | -3.8 |
| 2.73 | -3.5 |
| 2.93 | -3.1 |
| 3.23 | -2.3 |
| 3.53 | -1.7 |
| 4.03 | -0.9 |
| 4.53 | -0.6 |
| 5.53 | -0.2 |
| 6.53 | -0.1 |
| 8.53 | 0.0 |

C#CC=O and C=O, C···O:

| distance (Å) | interaction energy (kcal/mol) |
| --- | --- |
| 2.36 | -1.6 |
| 2.56 | -3.8 |
| 2.76 | -4.3 |
| 2.96 | -4.1 |
| 3.16 | -3.5 |
| 3.46 | -2.7 |
| 3.76 | -2.0 |
| 4.26 | -1.3 |
| 4.76 | -0.8 |
| 5.76 | -0.4 |
| 6.76 | -0.2 |
| 8.76 | -0.1 |

C=C[C@@H](O)S and CF, S···C:

| distance (Å) | interaction energy (kcal/mol) |
| --- | --- |
| 3.36 | -2.2 |
| 3.56 | -4.8 |
| 3.76 | -5.4 |
| 3.96 | -5.1 |
| 4.16 | -4.5 |
| 4.46 | -3.4 |
| 4.76 | -2.5 |
| 5.26 | -1.5 |
| 5.76 | -0.9 |
| 6.76 | -0.4 |
| 7.76 | -0.2 |
| 9.76 | -0.1 |